Enthalpies of isomers (computed, gas phase, 298.15 K, ±0.01 eV):

**C4H6BrClO**

isomer                   enthalpy above the lowest of these (eV)
CC(=O)C[C@@H](Cl)Br      0.000
O=CC[C@@H](Br)CCl        0.148
Cl[C@@H]1C[C@@H](Br)CO1  0.164
O=C[C@@H](Cl)CCBr        0.171
Cl[C@@H]1CO[C@@H](Br)C1  0.175

**C5H9ClOS**

isomer                   enthalpy above the lowest of these (eV)
CS[C@@H]1C[C@@H](Cl)CO1  0.000
CS[C@@H]1C[C@H](Cl)CO1   0.016

**C7H11F3N2**

isomer                                 enthalpy above the lowest of these (eV)
C=C[C@@]1(F)C[C@H](C(F)F)[C@@H](N)N1   0.000
C=C[C@@]1(F)C[C@@H](C(F)F)[C@H](N)N1   0.000
C=C[C@@]1(F)C[C@@H](C(F)F)[C@@H](N)N1  0.006
C=C[C@@]1(F)C[C@H](C(F)F)[C@H](N)N1    0.036